One bond to hydrogen stretched or pressed: calculated positions (Å) and forces (eV/Å, ±0.009); atoms in the order of the SMILES, hydrogens last

molecule	bond	relaxed length (Å)	length (Å)	force on H, away from its neighbour (eV/Å)	energy above the relaxed shape (eV)
C=C[C@H](S/C=C/Cc1ccccc1)C1CC1	C6–H22	1.086	1.411	-4.629	1.021
F/C=C\OCCc1ccccc1	C11–H22	1.081	1.404	-4.754	1.036

C=C[C@H](S/C=C/Cc1ccccc1)C1CC1:

{"atoms": ["C", "C", "C", "S", "C", "C", "C", "C", "C", "C", "C", "C", "C", "C", "C", "C", "H", "H", "H", "H", "H", "H", "H", "H", "H", "H", "H", "H", "H", "H", "H", "H", "H", "H"],
 "positions": [[-3.833, 1.819, 2.483], [-3.339, 1.642, 1.259], [-2.084, 0.883, 0.937], [-2.568, -0.429, -0.245], [-0.996, -0.854, -0.883], [-0.667, -2.094, -1.248], [0.635, -2.471, -1.908], [1.644, -1.358, -1.922], [1.803, -0.544, -3.041], [2.7, 0.521, -3.025], [3.448, 0.785, -1.884], [3.299, -0.022, -0.762], [2.404, -1.085, -0.783], [-1.362, 0.331, 2.132], [-0.461, 1.241, 2.922], [0.126, 0.142, 2.082], [-3.338, 1.421, 3.358], [-4.744, 2.378, 2.635], [-3.863, 2.056, 0.404], [-1.409, 1.546, 0.383], [-0.307, -0.029, -1.033], [-1.587, -3.141, -1.03], [1.05, -3.334, -1.382], [0.437, -2.804, -2.93], [1.217, -0.742, -3.929], [2.811, 1.143, -3.903], [4.144, 1.612, -1.87], [3.879, 0.175, 0.13], [2.283, -1.708, 0.095], [-1.92, -0.408, 2.691], [-0.351, 2.255, 2.567], [-0.443, 1.131, 3.996], [0.64, 0.423, 1.174], [0.539, -0.719, 2.584]],
 "forces": [[0.012, -0.009, 0.02], [0.008, 0.002, -0.004], [-0.003, -0.006, 0.0], [-0.008, 0.019, 0.018], [-0.332, -0.273, 0.091], [-2.483, -2.93, 0.592], [-0.159, -0.289, 0.0], [-0.003, 0.075, 0.071], [0.009, 0.02, -0.006], [-0.018, -0.01, -0.024], [0.009, 0.028, -0.019], [-0.011, -0.042, 0.036], [-0.004, -0.002, -0.017], [-0.007, -0.005, 0.0], [-0.011, -0.008, 0.026], [0.017, 0.004, -0.024], [-0.012, 0.008, -0.017], [-0.002, -0.001, -0.005], [0.004, 0.0, -0.001], [0.003, 0.016, 0.003], [0.031, -0.066, -0.028], [2.982, 3.47, -0.708], [-0.001, 0.006, -0.005], [-0.006, 0.001, 0.012], [-0.009, -0.003, -0.008], [0.002, -0.011, 0.016], [-0.003, -0.006, -0.003], [-0.003, -0.002, -0.013], [0.002, 0.004, -0.002], [0.002, 0.002, -0.007], [-0.002, 0.004, -0.001], [0.0, 0.006, -0.009], [-0.004, 0.0, 0.01], [0.002, -0.002, 0.002]]}

F/C=C\OCCc1ccccc1:

{"atoms": ["F", "C", "C", "O", "C", "C", "C", "C", "C", "C", "C", "C", "H", "H", "H", "H", "H", "H", "H", "H", "H", "H", "H"],
 "positions": [[-2.874, -0.384, -0.321], [-3.104, -1.398, -1.184], [-2.218, -2.334, -1.521], [-0.946, -2.563, -1.138], [-0.317, -1.628, -0.258], [0.119, -0.363, -0.985], [0.782, 0.58, -0.021], [0.015, 1.461, 0.742], [0.616, 2.302, 1.672], [1.995, 2.271, 1.853], [2.768, 1.396, 1.099], [2.163, 0.555, 0.171], [-4.096, -1.386, -1.603], [-2.56, -3.078, -2.226], [0.553, -2.155, 0.127], [-0.976, -1.39, 0.575], [-0.752, 0.113, -1.436], [0.804, -0.639, -1.787], [-1.058, 1.485, 0.602], [0.009, 2.982, 2.252], [2.463, 2.927, 2.573], [4.161, 1.359, 1.273], [2.769, -0.122, -0.418]],
 "forces": [[-0.005, 0.004, 0.006], [-0.003, 0.0, -0.003], [0.014, -0.026, -0.016], [-0.011, 0.0, 0.007], [0.014, 0.011, 0.002], [0.005, -0.033, -0.01], [-0.047, 0.094, 0.061], [-0.034, -0.005, 0.011], [-0.034, -0.07, -0.079], [0.398, 0.082, 0.132], [3.995, -0.115, 0.504], [0.408, -0.081, -0.031], [0.001, 0.003, 0.003], [0.001, 0.02, 0.007], [-0.008, 0.003, -0.003], [0.0, -0.003, -0.001], [0.019, 0.001, 0.007], [0.006, 0.002, 0.006], [0.013, 0.002, -0.001], [0.032, -0.002, 0.002], [-0.027, -0.011, -0.013], [-4.715, 0.123, -0.592], [-0.021, 0.002, 0.001]]}